## Conformers, calculated (isolated molecules, atoms numbered as in the SMILES, hydrogens last, ±0.4 kJ/mol)

### COC(=O)[C@@H]1CC[C@@H]([C@@](C)(CNN)CC(F)F)CO1

| conformer | shape | relative energy (kJ/mol) |
| --- | --- | --- |
| 1 | C1-O2-C3-O4 -1°; O2-C3-C5-C6 92°; C7-C8-C9-C10 -71°; C8-C9-C11-N12 59°; C9-C11-N12-N13 179°; C3 on C5 equatorial; C9 on C8 equatorial | 0.00 |
| 2 | C1-O2-C3-O4 2°; O2-C3-C5-C6 171°; C7-C8-C9-C10 77°; C8-C9-C11-N12 -169°; C9-C11-N12-N13 176°; C3 on C5 equatorial; C9 on C8 equatorial | 2.59 |
| 3 | C1-O2-C3-O4 3°; O2-C3-C5-C6 -176°; C7-C8-C9-C10 70°; C8-C9-C11-N12 165°; C9-C11-N12-N13 87°; C3 on C5 equatorial; C9 on C8 equatorial | 3.97 |
| 4 | C1-O2-C3-O4 1°; O2-C3-C5-C6 152°; C7-C8-C9-C10 -75°; C8-C9-C11-N12 65°; C9-C11-N12-N13 176°; C3 on C5 equatorial; C9 on C8 equatorial | 8.59 |
| 5 | C1-O2-C3-O4 -1°; O2-C3-C5-C6 -72°; C7-C8-C9-C10 -173°; C8-C9-C11-N12 -44°; C9-C11-N12-N13 -80°; C3 on C5 equatorial; C9 on C8 equatorial | 11.40 |

### COC(=O)[C@@H]1CC[C@H]([C@@](C)(CNN)CC(F)F)CO1

| conformer | shape | relative energy (kJ/mol) |
| --- | --- | --- |
| 1 | C1-O2-C3-O4 1°; O2-C3-C5-C6 -60°; C7-C8-C9-C10 60°; C8-C9-C11-N12 83°; C9-C11-N12-N13 -166°; C3 on C5 axial; C9 on C8 equatorial | 0.00 |
| 2 | C1-O2-C3-O4 -2°; O2-C3-C5-C6 -84°; C7-C8-C9-C10 -73°; C8-C9-C11-N12 57°; C9-C11-N12-N13 -172° | 6.82 |
| 3 | C1-O2-C3-O4 -4°; O2-C3-C5-C6 -27°; C7-C8-C9-C10 171°; C8-C9-C11-N12 72°; C9-C11-N12-N13 178°; hydrogen bond N13-H···O4 2.09 Å | 7.80 |
| 4 | C1-O2-C3-O4 3°; O2-C3-C5-C6 149°; C7-C8-C9-C10 67°; C8-C9-C11-N12 86°; C9-C11-N12-N13 -171°; C3 on C5 axial; C9 on C8 equatorial | 9.77 |